Bond dissociation enthalpies (calculated, isolated molecules, 298.15 K, ±0.02 eV):

CP(C)(=O)c1cccc(CF)c1

bond	radicals formed	bond dissociation enthalpy (eV)
C-H	CP(C)(=O)c1c[c]cc(CF)c1 + [H]	4.889
C-H	CP(C)(=O)c1cc[c]c(CF)c1 + [H]	4.888
C-H	CP(C)(=O)c1[c]c(CF)ccc1 + [H]	4.852
C-H	CP(C)(=O)c1[c]ccc(CF)c1 + [H]	4.852
C-C	CP(C)(=O)c1c[c]ccc1 + [CH2]F	4.494
C-H	[CH2]P(C)(=O)c1cccc(CF)c1 + [H]	4.462
C-F	[CH2]c1cccc(P(C)(C)=O)c1 + [F]	4.303
C-P	C[P](C)=O + FCc1c[c]ccc1	4.228
C-H	CP(C)(=O)c1cccc([CH]F)c1 + [H]	3.783
C-P	[CH3] + C[P](=O)c1cccc(CF)c1	3.710

O=C(O)Cc1nn[nH]n1

bond	radicals formed	bond dissociation enthalpy (eV)
N-H	O=C(O)CC1=N[N]N=N1 + [H]	4.832
O-H	[O]C(=O)Cc1nn[nH]n1 + [H]	4.789
C-O	O=[C]Cc1nn[nH]n1 + [OH]	4.751
C-C	[CH2]C(=O)O + [c]1nn[nH]n1	4.720
C-H	O=C(O)[CH]c1nn[nH]n1 + [H]	3.946
C-C	O=[C]O + [CH2]c1nn[nH]n1	3.579

COC(=O)COc1cccc(Cl)c1

bond	radicals formed	bond dissociation enthalpy (eV)
C-H	COC(=O)COc1cc[c]c(Cl)c1 + [H]	5.009
C-H	COC(=O)COc1[c]c(Cl)ccc1 + [H]	4.945
C-H	COC(=O)COc1[c]ccc(Cl)c1 + [H]	4.906
C-H	COC(=O)COc1c[c]cc(Cl)c1 + [H]	4.897
C-O	COC(=O)C[O] + Clc1c[c]ccc1	4.443
C-O	C[O] + O=[C]COc1cccc(Cl)c1	4.335
C-H	[CH2]OC(=O)COc1cccc(Cl)c1 + [H]	4.332
C-Cl	COC(=O)COc1c[c]ccc1 + [Cl]	4.195
C-H	COC(=O)[CH]Oc1cccc(Cl)c1 + [H]	3.904
C-O	[CH3] + [O]C(=O)COc1cccc(Cl)c1	3.878
C-C	CO[C]=O + [CH2]Oc1cccc(Cl)c1	3.831
C-O	[CH2]C(=O)OC + [O]c1cccc(Cl)c1	2.627

O=[N+]([O-])c1ccc(S)nc1

bond	radicals formed	bond dissociation enthalpy (eV)
C-H	O=[N+]([O-])c1[c]cc(S)nc1 + [H]	5.009
C-H	O=[N+]([O-])c1c[c]c(S)nc1 + [H]	4.954
C-H	O=[N+]([O-])c1[c]nc(S)cc1 + [H]	4.770
S-H	O=[N+]([O-])c1ccc([S])nc1 + [H]	3.826
C-S	O=[N+]([O-])c1cc[c]nc1 + [SH]	3.741
C-N	O=[N+][O-] + Sc1cc[c]cn1	3.165

C=CC(=O)CC

bond	radicals formed	bond dissociation enthalpy (eV)
C-H	[CH]=CC(=O)CC + [H]	4.787
C-H	C=[C]C(=O)CC + [H]	4.701
C-H	[CH2]CC(=O)C=C + [H]	4.412
C-C	[CH]=C + CC[C]=O	4.124
C-H	C=CC(=O)[CH]C + [H]	3.933
C-C	[CH2]C(=O)C=C + [CH3]	3.677
C-C	C=C[C]=O + [CH2]C	3.622

COC(=O)CC(=O)OCNC(C)=O

bond	radicals formed	bond dissociation enthalpy (eV)
N-H	COC(=O)CC(=O)OC[N]C(C)=O + [H]	4.827
C-O	COC(=O)C[C]=O + CC(=O)NC[O]	4.430
C-O	C[O] + CC(=O)NCOC(=O)C[C]=O	4.407
C-N	[CH2]OC(=O)CC(=O)OC + CC([NH])=O	4.359
C-H	[CH2]OC(=O)CC(=O)OCNC(C)=O + [H]	4.343
C-H	COC(=O)CC(=O)O[CH]NC(C)=O + [H]	4.325
C-N	COC(=O)CC(=O)OC[NH] + C[C]=O	4.315
C-H	[CH2]C(=O)NCOC(=O)CC(=O)OC + [H]	4.294
C-H	COC(=O)[CH]C(=O)OCNC(C)=O + [H]	4.242
C-C	COC(=O)CC(=O)OCN[C]=O + [CH3]	3.919
C-O	[CH3] + CC(=O)NCOC(=O)CC([O])=O	3.892
C-O	COC(=O)CC([O])=O + [CH2]NC(C)=O	3.857
C-C	[CH2]C(=O)OC + CC(=O)NCO[C]=O	3.856
C-C	CO[C]=O + [CH2]C(=O)OCNC(C)=O	3.832

CCCC(Cl)c1ccc(C(F)(F)F)cc1

bond	radicals formed	bond dissociation enthalpy (eV)
C-F	CCCC(Cl)c1ccc([C](F)F)cc1 + [F]	5.158
C-H	CCCC(Cl)c1c[c]c(C(F)(F)F)cc1 + [H]	4.950
C-H	CCCC(Cl)c1[c]cc(C(F)(F)F)cc1 + [H]	4.922
C-C	CCCC(Cl)c1cc[c]cc1 + F[C](F)F	4.797
C-H	[CH2]CCC(Cl)c1ccc(C(F)(F)F)cc1 + [H]	4.397
C-C	CCC[CH]Cl + FC(F)(F)c1cc[c]cc1	4.360
C-H	C[CH]CC(Cl)c1ccc(C(F)(F)F)cc1 + [H]	4.293
C-H	CC[CH]C(Cl)c1ccc(C(F)(F)F)cc1 + [H]	4.260
C-C	[CH3] + [CH2]CC(Cl)c1ccc(C(F)(F)F)cc1	3.898
C-C	[CH2]C + [CH2]C(Cl)c1ccc(C(F)(F)F)cc1	3.877
C-H	CCC[C](Cl)c1ccc(C(F)(F)F)cc1 + [H]	3.721
C-C	[CH2]CC + FC(F)(F)c1ccc([CH]Cl)cc1	3.344
C-Cl	CCC[CH]c1ccc(C(F)(F)F)cc1 + [Cl]	3.140